Reaction thermochemistry, computed (isolated molecules, 298.15 K, ±0.4 to 0.9 kcal/mol)

reaction                                                                         type                                                   reaction enthalpy (kcal/mol)  ΔG (kcal/mol)  log10 K
COP(=O)(OC)OC1CCCC1C=O + O = CO + COP(=O)(O)OC1CCCC1C=O                          hydrolysis of the phosphate                            2.1                           1.9            -1.4
COP(=O)(OC)OC1CCCC1C=O + NO = COP(=O)(OC)OC1CCCC1C=NO + O                        oxime formation                                        -12.1                         -10.7          7.8
COP(=O)(OC)OC1CCCC1C=O + O = COP(=O)(OC)OC1CCCC1C(O)O                            hydration of the carbonyl group                        -11.7                         0.9            -0.6
COP(=O)(OC)OC1CCCC1C=O + ClCl = COP(=O)(OC)OC1CCC(Cl)C1C=O + Cl                  chlorination of a saturated carbon                     -29.6                         -28.8          21.1
COP(=O)(OC)OC1CCCC1C=O + C = C=O + COP(=O)(OC)OC1CCCC1C                          exchange of groups with methane                        10.6                          9.0            -6.6
COP(=O)(OC)OC1CCCC1C=O + OO = COP(=O)(OC)OC1CCCC1C(=O)O + O                      oxidation of the C(=O)-H group with hydrogen peroxide  -86.9                         -85.1          62.4
COP(=O)(OC)OC1CCCC1C=O + O = COP(=O)(O)OC + O=CC1CCCC1O                          hydrolysis of the phosphate                            2.8                           0.7            -0.5
COP(=O)(OC)OC1CCCC1C=O + [H][H] = COP(=O)(OC)OC1CCCC1CO                          hydrogenation of the C=O bond                          -21.6                         -12.2          9.0
Cc1ccc(N2C=CNC=C2)cc1 + ClCl = Cc1ccc(N2C=CNC=C2)cc1Cl + Cl                      chlorination of the aromatic ring                      -30.9                         -29.7          21.8
Cc1ccc(N2C=CNC=C2)cc1 + ClCl = Cc1ccc(N2C=CNC=C2)c(Cl)c1 + Cl                    chlorination of the aromatic ring                      -27.2                         -26.5          19.4
Cc1ccc(N2C=CNC=C2)cc1 + Br = Cc1ccc(N2C=CNC(Br)C2)cc1                            addition of hydrogen bromide to the C=C bond           -19.3                         -7.7           5.7
Cc1ccc(N2C=CNC=C2)cc1 + Cl = Cc1ccc(N2C=CNC(Cl)C2)cc1                            addition of hydrogen chloride to the C=C bond          -16.8                         -5.4           4.0
Cc1ccc(N2C=CNC=C2)cc1 + O = Cc1ccc(N2C=CNC(O)C2)cc1                              addition of water to the C=C bond                      -15.1                         -3.1           2.3
Cc1ccc(N2C=CNC=C2)cc1 + BrBr = Cc1ccc(N2C=CNC(Br)C2Br)cc1                        addition of bromine to the C=C bond                    -35.6                         -23.7          17.4
Cc1ccc(N2C=CNC=C2)cc1 + O[N+](=O)[O-] = Cc1ccc(N2C=CNC=C2)c([N+](=O)[O-])c1 + O  nitration of the aromatic ring with nitric acid        -25.6                         -23.9          17.5
Cc1ccc(N2C=CNC=C2)cc1 + O[N+](=O)[O-] = Cc1ccc(N2C=CNC=C2)cc1[N+](=O)[O-] + O    nitration of the aromatic ring with nitric acid        -30.0                         -27.6          20.2
NCCC(CN)CC=O + NO = NCCC(CN)CC=NO + O                                            oxime formation                                        -12.7                         -10.3          7.6
NCCC(CN)CC=O + ClCl = NCC(Cl)C(CN)CC=O + Cl                                      chlorination of a saturated carbon                     -32.4                         -31.6          23.1
NCCC(CN)CC=O + [H][H] = NCCC(CN)CCO                                              hydrogenation of the C=O bond                          -17.6                         -7.5           5.5
NCCC(CN)CC=O + C = CC(CN)CC=O + CCN                                              exchange of groups with methane                        1.4                           -0.6           0.4
NCCC(CN)CC=O + OO = NCCC(CN)CC(=O)O + O                                          oxidation of the C(=O)-H group with hydrogen peroxide  -89.6                         -87.7          64.3
NCCC(CN)CC=O + CO = COC(O)CC(CN)CCN                                              addition of methanol to the carbonyl group             -12.0                         1.6            -1.1
NCCC(CN)CC=O + C = CCCN + NCCCC=O                                                exchange of groups with methane                        3.1                           0.8            -0.6
NCCC(CN)CC=O + O = NCCC(CN)CC(O)O                                                hydration of the carbonyl group                        -8.2                          4.9            -3.6
C=CCBr + C=CC=C = BrCC1CC=CCC1                                                   Diels-Alder reaction with 1,3-butadiene                -40.6                         -25.9          19.0
C=CCBr + Cl = ClCCCBr                                                            addition of hydrogen chloride to the C=C bond          -15.7                         -4.9           3.6
C=CCBr + C = C=C + CCBr                                                          exchange of groups with methane                        4.3                           3.5            -2.6
C=CCBr + Br = CC(Br)CBr                                                          addition of hydrogen bromide to the C=C bond           -19.8                         -9.0           6.6
C=CCBr + O = OCCCBr                                                              addition of water to the C=C bond                      -9.7                          1.3            -1.0
C=CCBr + [H][H] = CCCBr                                                          hydrogenation of the C=C bond                          -31.1                         -22.3          16.4
C=CCBr + BrBr = BrCC(Br)CBr                                                      addition of bromine to the C=C bond                    -28.4                         -16.8          12.3
C=CCBr + Br = BrCCCBr                                                            addition of hydrogen bromide to the C=C bond           -17.9                         -6.5           4.8